Calculated bond dissociation enthalpy by substituent (gas phase, 298.15 K, ±0.5 kcal/mol)

| substituent | molecule | product | bond dissociation enthalpy (kcal/mol) |
| --- | --- | --- | --- |
| acetamido | COCNC(=O)CNC(C)=O | COCNC(=O)[CH]NC(C)=O + [H] | 84.9 |
| phenyl | COCNC(=O)Cc1ccccc1 | COCNC(=O)[CH]c1ccccc1 + [H] | 86.1 |
| methylthio | COCNC(=O)CSC | COCNC(=O)[CH]SC + [H] | 89.4 |
| formyl | COCNC(=O)CC=O | COCNC(=O)[CH]C=O + [H] | 92.0 |
| carboxy | COCNC(=O)CC(=O)O | COCNC(=O)[CH]C(=O)O + [H] | 92.9 |
| isopropyl | COCNC(=O)CC(C)C | COCNC(=O)[CH]C(C)C + [H] | 93.3 |
| bromo | COCNC(=O)CBr | COCNC(=O)[CH]Br + [H] | 94.1 |
| ethyl | CCCC(=O)NCOC | CC[CH]C(=O)NCOC + [H] | 94.4 |
| benzyl | COCNC(=O)CCc1ccccc1 | COCNC(=O)[CH]Cc1ccccc1 + [H] | 95.5 |
| hydroxymethyl | COCNC(=O)CCO | COCNC(=O)[CH]CO + [H] | 96.3 |
| H | COCNC(C)=O | [CH2]C(=O)NCOC + [H] | 98.4 |
| methylsulfonyl | COCNC(=O)CS(C)(=O)=O | COCNC(=O)[CH]S(C)(=O)=O + [H] | 101.0 |

| substituent | molecule | product | bond dissociation enthalpy (kcal/mol) |
| --- | --- | --- | --- |
| amino | CN(CN)C(=O)CN | C[N]CN + NC[C]=O | 89.8 |
| methyl | CCC(=O)N(C)CN | CC[C]=O + C[N]CN | 90.0 |
| cyclopropyl | CN(CN)C(=O)CC1CC1 | C[N]CN + O=[C]CC1CC1 | 90.0 |
| bromo | CN(CN)C(=O)CBr | C[N]CN + O=[C]CBr | 90.0 |
| vinyl | C=CCC(=O)N(C)CN | C=CC[C]=O + C[N]CN | 90.3 |
| methoxy | COCC(=O)N(C)CN | COC[C]=O + C[N]CN | 90.7 |
| aminomethyl | CN(CN)C(=O)CCN | C[N]CN + NCC[C]=O | 91.3 |
| fluoro | CN(CN)C(=O)CF | C[N]CN + O=[C]CF | 91.5 |
| ethynyl | C#CCC(=O)N(C)CN | C#CC[C]=O + C[N]CN | 92.2 |
| acetyl | CC(=O)CC(=O)N(C)CN | CC(=O)C[C]=O + C[N]CN | 92.8 |
| hydroxy | CN(CN)C(=O)CO | C[N]CN + O=[C]CO | 93.5 |
| carboxy | CN(CN)C(=O)CC(=O)O | C[N]CN + O=[C]CC(=O)O | 93.9 |

| substituent | molecule | product | bond dissociation enthalpy (kcal/mol) |
| --- | --- | --- | --- |
| H | C=CCOCOC | C=CC[O] + [CH2]OC | 89.0 |
| acetoxy | C=CCOCOCOC(C)=O | C=CC[O] + [CH2]OCOC(C)=O | 89.3 |
| 2-thienyl | C=CCOCOCc1cccs1 | C=CC[O] + [CH2]OCc1cccs1 | 89.3 |
| mercapto | C=CCOCOCS | C=CC[O] + [CH2]OCS | 89.8 |
| 2-furyl | C=CCOCOCc1ccco1 | C=CC[O] + [CH2]OCc1ccco1 | 89.8 |
| ethynyl | C#CCOCOCC=C | C#CCO[CH2] + C=CC[O] | 90.0 |
| difluoromethyl | C=CCOCOCC(F)F | C=CC[O] + [CH2]OCC(F)F | 90.0 |
| methylsulfonyl | C=CCOCOCS(C)(=O)=O | C=CC[O] + [CH2]OCS(C)(=O)=O | 91.2 |